Tautomers, calculated (gas phase, 298.15 K, from a machine-learned potential, ±0.013 eV)

tautomer A: tautomer B; ΔH (A to B) (eV); ΔG (A to B) (eV)
NC(=O)NCCl: NC(O)=NCCl; 0.546; 0.557
NC(=O)NCCl: N=C(O)NCCl; 0.632; 0.629
C=COCOC(C)=O: C=COCOC(=C)O; 1.098; 1.125